Isomers of C8H11BO3, calculated (isolated molecules, 298.15 K, ±0.2 kcal/mol):

isomer: enthalpy above the lowest of these (kcal/mol)
- C=CO[C@@H](C#CC)/C=C/B(O)O: 0.1
- C=CO[C@@H](C#CC)/C=C\B(O)O: 0.0